## Geometry and vibrations of O=[N+]([O-])c1ccc(C[C@H](O)[C@H](O)CCl)cc1, C10H12ClNO4, computed (isolated molecules, Å, at the energy minimum)

28
O=[N+]([O-])c1ccc(C[C@H](O)[C@H](O)CCl)cc1 C10H12ClNO4
C -1.080 -0.613 0.012
H 0.291 -1.087 -2.294
C -0.427 0.381 -0.904
N 1.576 3.194 -3.359
C 0.195 2.673 -1.392
O 2.167 2.769 -4.340
C -0.840 -1.913 2.153
C 0.270 -0.036 -2.039
C 0.880 2.219 -2.510
O -2.004 -1.265 2.621
C 0.930 0.879 -2.852
H -2.016 -0.216 0.402
C -0.169 -0.945 1.192
H 1.470 0.572 -3.733
H -1.295 -1.539 -0.524
O 1.031 -1.571 0.770
H -2.377 -1.812 3.318
H 0.178 3.728 -1.169
H 1.465 -0.992 0.137
Cl -0.735 -3.344 4.446
O 1.523 4.370 -3.030
H -0.998 2.080 0.280
H -1.094 -2.830 1.610
H 0.053 -0.022 1.743
C 0.099 -2.263 3.289
C -0.455 1.744 -0.594
H 0.976 -2.787 2.926
H 0.387 -1.372 3.841

Vibrational wavenumbers, cm⁻¹: 31, 33, 36, 58, 75, 112, 117, 149, 216, 247, 254, 304, 322, 352, 383, 388, 420, 420, 448, 480, 529, 539, 560, 641, 659, 712, 758, 777, 820, 856, 861, 872, 888, 902, 988, 1000, 1012, 1036, 1046, 1065, 1111, 1122, 1134, 1158, 1176, 1197, 1215, 1234, 1244, 1279, 1300, 1315, 1334, 1347, 1385, 1386, 1390, 1397, 1448, 1469, 1485, 1489, 1535, 1586, 1650, 1654, 3000, 3020, 3058, 3100, 3122, 3183, 3185, 3187, 3235, 3236, 3802, 3818
Zero-point energy: 136.3 kcal/mol
Entropy at 298.15 K (vibrations below 60 cm^-1 counted as 60): 530.4 J/(mol K)
Rotational constants (GHz): 1.724, 0.146, 0.143